## Effects of one substituent, calculated (isolated molecules, 298.15 K, machine-learned potential, ±0.6 kcal/mol)

### Bond dissociation enthalpy

{"substituent": "vinyl", "molecule": "C=Cc1ncc(-c2ccccc2)cn1", "product": "C=Cc1n[c]c(-c2ccccc2)cn1 + [H]", "bond_dissociation_enthalpy_kcal_per_mol": 105.9}
{"substituent": "dimethylamino", "molecule": "CN(C)c1ncc(-c2ccccc2)cn1", "product": "CN(C)c1n[c]c(-c2ccccc2)cn1 + [H]", "bond_dissociation_enthalpy_kcal_per_mol": 105.2}
{"substituent": "bromo", "molecule": "Brc1ncc(-c2ccccc2)cn1", "product": "Brc1n[c]c(-c2ccccc2)cn1 + [H]", "bond_dissociation_enthalpy_kcal_per_mol": 107.0}
{"substituent": "methylthio", "molecule": "CSc1ncc(-c2ccccc2)cn1", "product": "CSc1n[c]c(-c2ccccc2)cn1 + [H]", "bond_dissociation_enthalpy_kcal_per_mol": 106.0}
{"substituent": "cyclopropyl", "molecule": "c1ccc(-c2cnc(C3CC3)nc2)cc1", "product": "[c]1nc(C2CC2)ncc1-c1ccccc1 + [H]", "bond_dissociation_enthalpy_kcal_per_mol": 105.6}
{"substituent": "formyl", "molecule": "O=Cc1ncc(-c2ccccc2)cn1", "product": "O=Cc1n[c]c(-c2ccccc2)cn1 + [H]", "bond_dissociation_enthalpy_kcal_per_mol": 106.2}
{"substituent": "mercapto", "molecule": "Sc1ncc(-c2ccccc2)cn1", "product": "Sc1n[c]c(-c2ccccc2)cn1 + [H]", "bond_dissociation_enthalpy_kcal_per_mol": 106.5}
{"substituent": "hydroxy", "molecule": "Oc1ncc(-c2ccccc2)cn1", "product": "Oc1n[c]c(-c2ccccc2)cn1 + [H]", "bond_dissociation_enthalpy_kcal_per_mol": 107.2}
{"substituent": "acetyl", "molecule": "CC(=O)c1ncc(-c2ccccc2)cn1", "product": "CC(=O)c1n[c]c(-c2ccccc2)cn1 + [H]", "bond_dissociation_enthalpy_kcal_per_mol": 105.7}
{"substituent": "methylsulfonyl", "molecule": "CS(=O)(=O)c1ncc(-c2ccccc2)cn1", "product": "CS(=O)(=O)c1n[c]c(-c2ccccc2)cn1 + [H]", "bond_dissociation_enthalpy_kcal_per_mol": 107.3}
{"substituent": "acetoxy", "molecule": "CC(=O)Oc1ncc(-c2ccccc2)cn1", "product": "CC(=O)Oc1n[c]c(-c2ccccc2)cn1 + [H]", "bond_dissociation_enthalpy_kcal_per_mol": 107.3}
{"substituent": "nitro", "molecule": "O=[N+]([O-])c1ncc(-c2ccccc2)cn1", "product": "O=[N+]([O-])c1n[c]c(-c2ccccc2)cn1 + [H]", "bond_dissociation_enthalpy_kcal_per_mol": 107.7}
{"substituent": "tert-butyl", "molecule": "CC(C)(C)c1ncc(-c2ccccc2)cn1", "product": "CC(C)(C)c1n[c]c(-c2ccccc2)cn1 + [H]", "bond_dissociation_enthalpy_kcal_per_mol": 105.3}
{"substituent": "acetamido", "molecule": "CC(=O)Nc1ncc(-c2ccccc2)cn1", "product": "CC(=O)Nc1n[c]c(-c2ccccc2)cn1 + [H]", "bond_dissociation_enthalpy_kcal_per_mol": 106.6}
{"substituent": "methyl", "molecule": "Cc1ncc(-c2ccccc2)cn1", "product": "Cc1n[c]c(-c2ccccc2)cn1 + [H]", "bond_dissociation_enthalpy_kcal_per_mol": 105.7}
{"substituent": "methoxy", "molecule": "COc1ncc(-c2ccccc2)cn1", "product": "COc1n[c]c(-c2ccccc2)cn1 + [H]", "bond_dissociation_enthalpy_kcal_per_mol": 106.0}
{"substituent": "isopropyl", "molecule": "CC(C)c1ncc(-c2ccccc2)cn1", "product": "CC(C)c1n[c]c(-c2ccccc2)cn1 + [H]", "bond_dissociation_enthalpy_kcal_per_mol": 105.4}
{"substituent": "amino", "molecule": "Nc1ncc(-c2ccccc2)cn1", "product": "Nc1n[c]c(-c2ccccc2)cn1 + [H]", "bond_dissociation_enthalpy_kcal_per_mol": 106.1}
{"substituent": "H", "molecule": "c1ccc(-c2cncnc2)cc1", "product": "[c]1ncncc1-c1ccccc1 + [H]", "bond_dissociation_enthalpy_kcal_per_mol": 106.2}
{"substituent": "carboxy", "molecule": "O=C(O)c1ncc(-c2ccccc2)cn1", "product": "O=C(O)c1n[c]c(-c2ccccc2)cn1 + [H]", "bond_dissociation_enthalpy_kcal_per_mol": 106.8}

{"substituent": "benzyl", "molecule": "CC(=O)CSCCc1ccccc1", "product": "CC(=O)CS[CH]Cc1ccccc1 + [H]", "bond_dissociation_enthalpy_kcal_per_mol": 93.7}
{"substituent": "hydroxy", "molecule": "CC(=O)CSCO", "product": "CC(=O)CS[CH]O + [H]", "bond_dissociation_enthalpy_kcal_per_mol": 90.3}
{"substituent": "amino", "molecule": "CC(=O)CSCN", "product": "CC(=O)CS[CH]N + [H]", "bond_dissociation_enthalpy_kcal_per_mol": 90.4}
{"substituent": "vinyl", "molecule": "C=CCSCC(C)=O", "product": "C=C[CH]SCC(C)=O + [H]", "bond_dissociation_enthalpy_kcal_per_mol": 84.1}
{"substituent": "nitro", "molecule": "CC(=O)CSC[N+](=O)[O-]", "product": "CC(=O)CS[CH][N+](=O)[O-] + [H]", "bond_dissociation_enthalpy_kcal_per_mol": 90.5}
{"substituent": "tert-butyl", "molecule": "CC(=O)CSCC(C)(C)C", "product": "CC(=O)CS[CH]C(C)(C)C + [H]", "bond_dissociation_enthalpy_kcal_per_mol": 94.0}
{"substituent": "ethynyl", "molecule": "C#CCSCC(C)=O", "product": "C#C[CH]SCC(C)=O + [H]", "bond_dissociation_enthalpy_kcal_per_mol": 84.5}
{"substituent": "isopropyl", "molecule": "CC(=O)CSCC(C)C", "product": "CC(=O)CS[CH]C(C)C + [H]", "bond_dissociation_enthalpy_kcal_per_mol": 94.3}
{"substituent": "acetoxy", "molecule": "CC(=O)CSCOC(C)=O", "product": "CC(=O)CS[CH]OC(C)=O + [H]", "bond_dissociation_enthalpy_kcal_per_mol": 95.7}
{"substituent": "mercapto", "molecule": "CC(=O)CSCS", "product": "CC(=O)CS[CH]S + [H]", "bond_dissociation_enthalpy_kcal_per_mol": 92.4}
{"substituent": "carbamoyl", "molecule": "CC(=O)CSCC(N)=O", "product": "CC(=O)CS[CH]C(N)=O + [H]", "bond_dissociation_enthalpy_kcal_per_mol": 89.9}
{"substituent": "chloro", "molecule": "CC(=O)CSCCl", "product": "CC(=O)CS[CH]Cl + [H]", "bond_dissociation_enthalpy_kcal_per_mol": 94.9}
{"substituent": "ethyl", "molecule": "CCCSCC(C)=O", "product": "CC[CH]SCC(C)=O + [H]", "bond_dissociation_enthalpy_kcal_per_mol": 94.0}
{"substituent": "hydroxymethyl", "molecule": "CC(=O)CSCCO", "product": "CC(=O)CS[CH]CO + [H]", "bond_dissociation_enthalpy_kcal_per_mol": 94.3}
{"substituent": "methoxycarbonyl", "molecule": "COC(=O)CSCC(C)=O", "product": "COC(=O)[CH]SCC(C)=O + [H]", "bond_dissociation_enthalpy_kcal_per_mol": 85.9}
{"substituent": "cyano", "molecule": "CC(=O)CSCC#N", "product": "CC(=O)CS[CH]C#N + [H]", "bond_dissociation_enthalpy_kcal_per_mol": 85.5}
{"substituent": "methylthio", "molecule": "CSCSCC(C)=O", "product": "CS[CH]SCC(C)=O + [H]", "bond_dissociation_enthalpy_kcal_per_mol": 90.6}
{"substituent": "phenyl", "molecule": "CC(=O)CSCc1ccccc1", "product": "CC(=O)CS[CH]c1ccccc1 + [H]", "bond_dissociation_enthalpy_kcal_per_mol": 85.6}
{"substituent": "bromo", "molecule": "CC(=O)CSCBr", "product": "CC(=O)CS[CH]Br + [H]", "bond_dissociation_enthalpy_kcal_per_mol": 95.0}
{"substituent": "methylsulfonyl", "molecule": "CC(=O)CSCS(C)(=O)=O", "product": "CC(=O)CS[CH]S(C)(=O)=O + [H]", "bond_dissociation_enthalpy_kcal_per_mol": 95.0}

### Proton affinity

{"substituent": "methylthio", "molecule": "CSc1cccc(OCCc2ccccc2)c1", "product": "CSc1cccc([OH+]CCc2ccccc2)c1", "proton_affinity_kcal_per_mol": 201.5}
{"substituent": "H", "molecule": "c1ccc(CCOc2ccccc2)cc1", "product": "c1ccc(CC[OH+]c2ccccc2)cc1", "proton_affinity_kcal_per_mol": 200.0}
{"substituent": "cyano", "molecule": "N#Cc1cccc(OCCc2ccccc2)c1", "product": "N#Cc1cccc([OH+]CCc2ccccc2)c1", "proton_affinity_kcal_per_mol": 191.1}
{"substituent": "chloro", "molecule": "Clc1cccc(OCCc2ccccc2)c1", "product": "Clc1cccc([OH+]CCc2ccccc2)c1", "proton_affinity_kcal_per_mol": 196.4}
{"substituent": "hydroxy", "molecule": "Oc1cccc(OCCc2ccccc2)c1", "product": "Oc1cccc([OH+]CCc2ccccc2)c1", "proton_affinity_kcal_per_mol": 200.5}
{"substituent": "ethynyl", "molecule": "C#Cc1cccc(OCCc2ccccc2)c1", "product": "C#Cc1cccc([OH+]CCc2ccccc2)c1", "proton_affinity_kcal_per_mol": 198.5}
{"substituent": "cyclopropyl", "molecule": "c1ccc(CCOc2cccc(C3CC3)c2)cc1", "product": "c1ccc(CC[OH+]c2cccc(C3CC3)c2)cc1", "proton_affinity_kcal_per_mol": 201.0}
{"substituent": "methyl", "molecule": "Cc1cccc(OCCc2ccccc2)c1", "product": "Cc1cccc([OH+]CCc2ccccc2)c1", "proton_affinity_kcal_per_mol": 201.6}
{"substituent": "carbamoyl", "molecule": "NC(=O)c1cccc(OCCc2ccccc2)c1", "product": "NC(=O)c1cccc([OH+]CCc2ccccc2)c1", "proton_affinity_kcal_per_mol": 197.7}
{"substituent": "nitro", "molecule": "O=[N+]([O-])c1cccc(OCCc2ccccc2)c1", "product": "O=[N+]([O-])c1cccc([OH+]CCc2ccccc2)c1", "proton_affinity_kcal_per_mol": 191.7}
{"substituent": "acetyl", "molecule": "CC(=O)c1cccc(OCCc2ccccc2)c1", "product": "CC(=O)c1cccc([OH+]CCc2ccccc2)c1", "proton_affinity_kcal_per_mol": 199.1}
{"substituent": "ethyl", "molecule": "CCc1cccc(OCCc2ccccc2)c1", "product": "CCc1cccc([OH+]CCc2ccccc2)c1", "proton_affinity_kcal_per_mol": 202.0}
{"substituent": "isopropyl", "molecule": "CC(C)c1cccc(OCCc2ccccc2)c1", "product": "CC(C)c1cccc([OH+]CCc2ccccc2)c1", "proton_affinity_kcal_per_mol": 202.1}
{"substituent": "hydroxymethyl", "molecule": "OCc1cccc(OCCc2ccccc2)c1", "product": "OCc1cccc([OH+]CCc2ccccc2)c1", "proton_affinity_kcal_per_mol": 201.7}
{"substituent": "aminomethyl", "molecule": "NCc1cccc(OCCc2ccccc2)c1", "product": "NCc1cccc([OH+]CCc2ccccc2)c1", "proton_affinity_kcal_per_mol": 203.5}
{"substituent": "methoxy", "molecule": "COc1cccc(OCCc2ccccc2)c1", "product": "COc1cccc([OH+]CCc2ccccc2)c1", "proton_affinity_kcal_per_mol": 201.9}
{"substituent": "carboxy", "molecule": "O=C(O)c1cccc(OCCc2ccccc2)c1", "product": "O=C(O)c1cccc([OH+]CCc2ccccc2)c1", "proton_affinity_kcal_per_mol": 197.7}
{"substituent": "fluoro", "molecule": "Fc1cccc(OCCc2ccccc2)c1", "product": "Fc1cccc([OH+]CCc2ccccc2)c1", "proton_affinity_kcal_per_mol": 196.1}
{"substituent": "bromo", "molecule": "Brc1cccc(OCCc2ccccc2)c1", "product": "Brc1cccc([OH+]CCc2ccccc2)c1", "proton_affinity_kcal_per_mol": 196.5}
{"substituent": "amino", "molecule": "Nc1cccc(OCCc2ccccc2)c1", "product": "Nc1cccc([OH+]CCc2ccccc2)c1", "proton_affinity_kcal_per_mol": 203.1}